One bond to hydrogen stretched or pressed: calculated positions (Å) and forces (meV/Å, ±9); atoms in the order of the SMILES, hydrogens last

| molecule | bond | relaxed length (Å) | length (Å) | force on H, away from its neighbour (meV/Å) | energy above the relaxed shape (meV) |
| --- | --- | --- | --- | --- | --- |
| CC(=O)[C@@H](NN)C(=O)O | C4–H13 | 1.094 | 1.006 | 3638 | 146 |
| C#C[C@@H](Cc1ccccc1)OC(C)=O | C13–H24 | 1.088 | 1.306 | -4037 | 539 |
| N#Cc1ccc([C@@H](Cl)CS)cc1 | S10–H18 | 1.338 | 1.471 | -2475 | 186 |
| COc1ccc([C@@H]2CCC=C[C@H]2C(F)(F)F)cc1 | C4–H22 | 1.080 | 1.405 | -4810 | 1049 |
| O=C(O)/C=C/[C@@H](O)C1CC1 | O7–H15 | 0.960 | 0.882 | 5226 | 183 |
| O=C(O)CC[C@@H](O)[C@@H](O)C(F)F | C8–H20 | 1.097 | 0.965 | 6099 | 351 |

CC(=O)[C@@H](NN)C(=O)O:

17
positions, forces
C -0.345 1.759 1.632 -9 41 -2
C 0.336 0.523 1.134 15 -63 76
O 1.133 -0.099 1.802 -28 16 -23
C 0.034 0.052 -0.295 -1201 -2388 2133
N 0.660 -1.230 -0.542 -10 -102 14
N 1.267 -1.264 -1.837 8 17 4
C -1.479 -0.017 -0.546 -72 -64 59
O -2.175 0.959 -0.600 23 -7 -7
O -1.938 -1.258 -0.675 12 0 -2
H -0.316 2.548 0.882 1 -18 15
H -1.399 1.546 1.809 2 0 -4
H 0.130 2.078 2.555 -2 -6 -16
H 0.382 0.763 -0.916 1271 2553 -2259
H 1.322 -1.407 0.206 0 -6 13
H 2.235 -0.968 -1.778 3 -6 -9
H 1.260 -2.223 -2.154 -3 21 9
H -1.138 -1.823 -0.624 -11 13 -2

C#C[C@@H](Cc1ccccc1)OC(C)=O:

26
positions, forces
C 3.125 0.340 0.200 -14 3 5
C 2.063 -0.227 0.174 17 4 -2
C 0.756 -0.874 0.123 -13 -21 -41
C -0.206 -0.168 -0.836 2 23 33
C -0.600 1.186 -0.313 41 19 -35
C 0.031 2.345 -0.762 -19 -46 19
C -0.319 3.586 -0.241 33 19 -45
C -1.302 3.681 0.736 -14 31 26
C -1.935 2.529 1.191 -27 -21 21
C -1.585 1.290 0.669 -21 3 19
O 0.975 -2.231 -0.312 -32 16 -3
C 0.034 -3.116 0.081 279 -17 71
C 0.361 -4.491 -0.418 3114 -908 1192
O -0.926 -2.818 0.743 -31 -51 -21
H 4.063 0.836 0.235 8 -1 -2
H 0.313 -0.901 1.118 -9 -2 23
H -1.087 -0.800 -0.931 -8 -9 -3
H 0.273 -0.086 -1.811 8 -6 -17
H 0.801 2.271 -1.518 -1 4 -1
H 0.176 4.478 -0.601 -9 -10 10
H -1.574 4.646 1.140 -1 -9 -4
H -2.703 2.596 1.949 14 2 -12
H -2.080 0.393 1.022 6 7 -5
H 1.542 -4.844 0.013 -3649 1097 -1334
H -0.392 -5.188 -0.069 137 -75 78
H 0.394 -4.485 -1.505 190 -54 26

N#Cc1ccc([C@@H](Cl)CS)cc1:

20
positions, forces
N -4.061 0.329 2.784 44 8 -28
C -3.079 0.351 2.170 -66 -12 53
C -1.864 0.368 1.409 18 20 -42
C -1.771 1.159 0.265 22 -25 18
C -0.593 1.164 -0.471 -13 41 -27
C 0.493 0.391 -0.075 19 -29 34
C 1.736 0.361 -0.920 -10 3 26
Cl 3.178 0.773 0.077 -3 1 2
C 1.987 -0.994 -1.565 -27 -20 24
S 0.708 -1.436 -2.767 -1810 -323 1602
C 0.394 -0.393 1.076 16 17 -38
C -0.776 -0.409 1.816 -11 -8 20
H -2.614 1.761 -0.041 -17 7 -7
H -0.521 1.771 -1.363 -3 -15 17
H 1.678 1.127 -1.688 0 11 -14
H 2.918 -0.960 -2.128 -7 1 -19
H 2.081 -1.767 -0.806 1 6 -7
H -0.383 -1.619 -1.797 1844 321 -1620
H 1.243 -0.979 1.401 4 -4 5
H -0.855 -1.014 2.708 -2 0 2

COc1ccc([C@@H]2CCC=C[C@H]2C(F)(F)F)cc1:

33
positions, forces
C 1.418 2.314 4.498 23 30 -23
O 0.720 1.151 4.102 9 6 -31
C 0.655 0.899 2.767 -137 -168 422
C -0.039 -0.253 2.396 -1697 -2399 2856
C -0.165 -0.593 1.059 -159 -251 211
C 0.396 0.202 0.053 28 63 45
C 0.235 -0.092 -1.422 -42 -14 5
C -1.004 0.618 -1.989 25 35 23
C -2.293 0.032 -1.434 -23 -33 1
C -2.303 -1.460 -1.569 3 0 1
C -1.196 -2.189 -1.721 -8 9 3
C 0.191 -1.603 -1.724 -6 -10 -14
C 0.894 -1.923 -3.028 11 -5 5
F 0.349 -1.304 -4.082 -1 3 0
F 0.868 -3.238 -3.287 -2 2 2
F 2.185 -1.561 -2.989 -8 -2 -1
C 1.088 1.342 0.445 21 41 -47
C 1.225 1.702 1.784 -45 -86 -77
H 2.466 2.266 4.199 -1 4 5
H 1.351 2.349 5.579 0 -2 10
H 0.962 3.211 4.075 0 0 9
H -0.605 -1.051 3.404 1959 2763 -3416
H -0.714 -1.488 0.799 7 13 -15
H 1.112 0.322 -1.920 24 9 -5
H -0.937 1.682 -1.756 -3 -22 -4
H -1.004 0.517 -3.075 2 -6 -15
H -2.411 0.300 -0.380 -6 9 2
H -3.153 0.452 -1.956 7 4 0
H -3.260 -1.968 -1.532 16 8 -2
H -1.266 -3.263 -1.824 2 0 1
H 0.790 -2.126 -0.973 2 -1 8
H 1.539 1.973 -0.313 -5 -11 17
H 1.777 2.593 2.039 5 11 25

O=C(O)/C=C/[C@@H](O)C1CC1:

20
positions, forces
O -1.620 -0.215 -3.309 13 -33 -21
C -2.110 0.472 -2.448 -25 25 0
O -3.333 1.031 -2.579 9 11 38
C -1.496 0.818 -1.152 -11 18 28
C -0.296 0.329 -0.844 27 -23 -32
C 0.428 0.591 0.434 -89 34 -71
O -0.327 1.502 1.211 -1939 -127 -4762
C 0.686 -0.693 1.177 11 4 22
C 1.832 -0.737 2.152 8 13 -16
C 1.916 -1.486 0.851 -7 -19 22
H -3.660 0.758 -3.445 -2 -10 -27
H -2.040 1.466 -0.483 12 -6 -6
H 0.203 -0.319 -1.556 0 4 4
H 1.404 1.031 0.180 -11 2 11
H 0.023 1.507 2.021 2013 93 4823
H -0.205 -1.247 1.439 1 6 -10
H 1.707 -1.306 3.058 -2 -7 17
H 2.439 0.153 2.250 -12 -8 -2
H 2.577 -1.094 0.092 4 10 -11
H 1.843 -2.562 0.879 1 12 -6

O=C(O)CC[C@@H](O)[C@@H](O)C(F)F:

22
positions, forces
O -1.031 2.652 0.304 -6 3 1
C -1.975 2.012 -0.097 10 -2 -1
O -3.080 2.600 -0.577 -4 -8 2
C -2.083 0.514 -0.115 -2 -11 6
C -0.925 -0.195 0.574 21 17 3
C 0.298 -0.367 -0.312 -61 -106 -137
O 0.784 0.851 -0.848 29 39 26
C 1.428 -1.041 0.454 -1462 -3317 -4483
O 0.967 -2.290 0.918 -52 -167 32
C 2.651 -1.208 -0.423 -70 -97 -130
F 3.602 -1.880 0.297 -3 13 15
F 2.373 -1.972 -1.506 23 6 -9
H -2.926 3.552 -0.540 -2 12 -4
H -2.176 0.207 -1.159 2 3 -2
H -3.034 0.265 0.357 8 -2 -2
H -0.644 0.353 1.476 -11 11 16
H -1.243 -1.186 0.888 -2 -13 3
H 0.038 -1.009 -1.159 -11 18 7
H 0.459 1.578 -0.303 -6 -2 -11
H 1.689 -0.467 1.185 1600 3581 4671
H 1.723 -2.785 1.246 -17 6 -1
H 3.070 -0.264 -0.757 16 14 -4